## Computed acidities (gas phase, 298.15 K, ±2 kJ/mol)

### COC(=O)CC(N)Cc1ccccc1

| ion formed | atom | deprotonation enthalpy (kJ/mol) |
| --- | --- | --- |
| COC(=O)[CH-]C(N)Cc1ccccc1 | C | 1534 |
| COC(=O)CC([NH-])Cc1ccccc1 | N | 1617 |

### COCC(N)CC(C)C

| ion formed | atom | deprotonation enthalpy (kJ/mol) |
| --- | --- | --- |
| COCC([NH-])CC(C)C | N | 1635 |

### COCC(N)CC(N)=O

| ion formed | atom | deprotonation enthalpy (kJ/mol) |
| --- | --- | --- |
| COCC(N)CC([NH-])=O | N | 1493 |
| COCC(N)[CH-]C(N)=O | C | 1552 |

### COCC(N)CNC(C)=O

| ion formed | atom | deprotonation enthalpy (kJ/mol) |
| --- | --- | --- |
| COCC(N)C[N-]C(C)=O | N | 1494 |
| [CH2-]C(=O)NCC(N)COC | C | 1572 |
| COCC([NH-])CNC(C)=O | N | 1584 |

### COCC(N)COC

| ion formed | atom | deprotonation enthalpy (kJ/mol) |
| --- | --- | --- |
| COCC([NH-])COC | N | 1642 |

### COCC(N)C[N+](=O)[O-]

| ion formed | atom | deprotonation enthalpy (kJ/mol) |
| --- | --- | --- |
| COCC(N)[CH-][N+](=O)[O-] | C | 1474 |
| COCC([NH-])C[N+](=O)[O-] | N | 1582 |